**Conformers of COC/C=N\C(=O)CC#N, calculated (gas phase, atoms numbered as in the SMILES, hydrogens last, ±0.4 kJ/mol)**

conformer  shape                                                                    relative energy (kJ/mol)
1          C1-O2-C3-C4 -92°; O2-C3-C4-N5 -7°; C4-N5-C6-O7 103°; N5-C6-C8-C9 33°     0.00
2          C1-O2-C3-C4 138°; O2-C3-C4-N5 -27°; C4-N5-C6-O7 -81°; N5-C6-C8-C9 -153°  6.52
3          C1-O2-C3-C4 74°; O2-C3-C4-N5 -155°; C4-N5-C6-O7 -76°; N5-C6-C8-C9 -54°   10.61
4          C1-O2-C3-C4 -89°; O2-C3-C4-N5 -39°; C4-N5-C6-O7 -75°; N5-C6-C8-C9 -25°   12.19
5          C1-O2-C3-C4 180°; O2-C3-C4-N5 -169°; C4-N5-C6-O7 -76°; N5-C6-C8-C9 -59°  12.78

18
COC/C=N\C(=O)CC#N conformer 1, 0.00 kJ/mol
C -0.6939 0.6110 1.9551
O -0.5572 -0.4215 0.9869
C 0.7276 -0.9762 0.9698
C 1.6446 -0.2990 -0.0141
N 1.3213 0.5860 -0.8577
C 0.0372 1.1036 -1.0156
O -0.2990 2.1859 -0.6045
C -0.8610 0.3233 -1.9771
C -0.6098 -1.1129 -1.9922
N -0.3828 -2.2460 -1.9754
H -0.5378 0.2082 2.9575
H 0.0048 1.4275 1.7668
H -1.7063 0.9908 1.8675
H 0.6416 -2.0193 0.6554
H 1.1885 -0.9628 1.9631
H 2.6766 -0.6446 -0.0194
H -1.8895 0.5215 -1.6871
H -0.7050 0.7244 -2.9790

18
COC/C=N\C(=O)CC#N conformer 2, 6.52 kJ/mol
C -0.6773 1.1179 1.4984
O -0.6466 0.8233 0.1074
C 0.2102 1.6606 -0.6232
C 0.9768 0.8403 -1.6273
N 1.2488 -0.3900 -1.4985
C 0.9210 -1.0806 -0.3224
O 1.6012 -1.0345 0.6701
C -0.2336 -2.0575 -0.5028
C -0.9459 -2.2621 0.7523
N -1.5317 -2.4000 1.7383
H 0.3123 0.9704 1.9357
H -1.0124 2.1426 1.6674
H -1.3761 0.4224 1.9505
H -0.3590 2.4348 -1.1452
H 0.9338 2.1622 0.0295
H 1.3239 1.3473 -2.5239
H 0.1789 -3.0061 -0.8482
H -0.9244 -1.6911 -1.2582

18
COC/C=N\C(=O)CC#N conformer 3, 10.61 kJ/mol
C -0.7979 -2.1051 1.1785
O -1.6824 -1.7658 0.1231
C -1.3646 -0.5237 -0.4407
C -0.1191 -0.6052 -1.2873
N 0.6746 0.3462 -1.5639
C 0.4594 1.6401 -1.0918
O -0.3614 2.4001 -1.5393
C 1.4820 2.0821 -0.0457
C 1.5601 1.1320 1.0602
N 1.5726 0.3620 1.9224
H 0.2377 -2.1648 0.8332
H -0.8470 -1.3654 1.9804
H -1.1098 -3.0748 1.5516
H -2.1965 -0.2407 -1.0870
H -1.2546 0.2516 0.3271
H 0.0934 -1.5825 -1.7159
H 1.1947 3.0640 0.3199
H 2.4587 2.1498 -0.5247

18
COC/C=N\C(=O)CC#N conformer 4, 12.19 kJ/mol
C 1.8858 0.1174 -0.7049
O 0.8808 0.9914 -0.2073
C 0.8522 1.0032 1.1983
C -0.0612 -0.0694 1.7538
N -1.1729 -0.3931 1.2393
C -1.7073 0.2982 0.1478
O -2.2100 1.3884 0.2465
C -1.8329 -0.5004 -1.1428
C -0.9099 -1.6234 -1.2583
N -0.1654 -2.5022 -1.3516
H 2.8749 0.4730 -0.4082
H 1.7406 -0.9045 -0.3507
H 1.8073 0.1272 -1.7873
H 0.4639 1.9733 1.5128
H 1.8561 0.8847 1.6136
H 0.2383 -0.5829 2.6638
H -1.6843 0.1927 -1.9674
H -2.8559 -0.8735 -1.1975